**Bond dissociation enthalpies, calculated (isolated molecules, 298.15 K, ±0.5 kcal/mol)**

COCN(C)C(=O)CC(C)(C)C:

bond: radicals formed, bond dissociation enthalpy (kcal/mol)
- C-O: C[O] (methoxy radical) + [CH2]N(C)C(=O)CC(C)(C)C, 81.1
- C-C: [CH2]C(=O)N(C)COC + C[C](C)C (tert-butyl radical), 82.7
- C-O: [CH3] (methyl radical) + CN(C[O])C(=O)CC(C)(C)C, 84.2
- C-C: COCN(C)[C]=O + [CH2]C(C)(C)C, 84.7
- C-C: COCN(C)C(=O)C[C](C)C + [CH3] (methyl radical), 86.1
- C-N: COC[N]C(=O)CC(C)(C)C + [CH3] (methyl radical), 89.8
- C-N: [CH2]OC + C[N]C(=O)CC(C)(C)C, 89.8
- C-N: C[N]COC + CC(C)(C)C[C]=O, 90.5
- C-H: [CH2]N(COC)C(=O)CC(C)(C)C + [H] (hydrogen atom), 93.1
- C-H: CO[CH]N(C)C(=O)CC(C)(C)C + [H] (hydrogen atom), 94.8
- C-H: COCN(C)C(=O)[CH]C(C)(C)C + [H] (hydrogen atom), 94.8
- C-H: [CH2]OCN(C)C(=O)CC(C)(C)C + [H] (hydrogen atom), 96.5
- C-H: [CH2]C(C)(C)CC(=O)N(C)COC + [H] (hydrogen atom), 102.3

COCN(C)C(=O)CC(C)=O:

- C-C: COCN(C)[C]=O + [CH2]C(C)=O, 80.1
- C-C: [CH2]C(=O)N(C)COC + C[C]=O (acetyl radical), 80.9
- C-O: C[O] (methoxy radical) + [CH2]N(C)C(=O)CC(C)=O, 82.9
- C-O: [CH3] (methyl radical) + CC(=O)CC(=O)N(C)C[O], 84.8
- C-C: COCN(C)C(=O)C[C]=O + [CH3] (methyl radical), 86.4
- C-N: [CH2]OC + C[N]C(=O)CC(C)=O, 92.3
- C-N: COC[N]C(=O)CC(C)=O + [CH3] (methyl radical), 92.5
- C-N: C[N]COC + CC(=O)C[C]=O, 94.0
- C-H: [CH2]N(COC)C(=O)CC(C)=O + [H] (hydrogen atom), 95.0
- C-H: CO[CH]N(C)C(=O)CC(C)=O + [H] (hydrogen atom), 95.3
- C-H: COCN(C)C(=O)[CH]C(C)=O + [H] (hydrogen atom), 95.5
- C-H: [CH2]C(=O)CC(=O)N(C)COC + [H] (hydrogen atom), 96.6
- C-H: [CH2]OCN(C)C(=O)CC(C)=O + [H] (hydrogen atom), 97.5

COCN(C)C(=O)CC(F)(F)F:

- C-O: C[O] (methoxy radical) + [CH2]N(C)C(=O)CC(F)(F)F, 81.9
- C-C: COCN(C)[C]=O + [CH2]C(F)(F)F, 84.4
- C-O: [CH3] (methyl radical) + CN(C[O])C(=O)CC(F)(F)F, 84.6
- C-N: [CH2]OC + C[N]C(=O)CC(F)(F)F, 89.9
- C-N: COC[N]C(=O)CC(F)(F)F + [CH3] (methyl radical), 90.4
- C-N: C[N]COC + O=[C]CC(F)(F)F, 92.2
- C-H: [CH2]N(COC)C(=O)CC(F)(F)F + [H] (hydrogen atom), 93.6
- C-C: [CH2]C(=O)N(C)COC + F[C](F)F, 94.1
- C-H: CO[CH]N(C)C(=O)CC(F)(F)F + [H] (hydrogen atom), 95.1
- C-H: [CH2]OCN(C)C(=O)CC(F)(F)F + [H] (hydrogen atom), 97.2
- C-H: COCN(C)C(=O)[CH]C(F)(F)F + [H] (hydrogen atom), 100.2
- C-F: COCN(C)C(=O)C[C](F)F + [F] (fluorine atom), 126.9